Proton affinities of O=C(O)Sc1nnc[nH]1, computed (isolated molecules, 298.15 K, from a machine-learned potential, ±0.5 kcal/mol):

| ion formed | atom | proton affinity (kcal/mol) |
| --- | --- | --- |
| O=C(O)Sc1n[nH+]c[nH]1 | N | 219.2 |
| O=C(O)Sc1[nH]cn[nH+]1 | N | 218.5 |
| O=C(O)[SH+]c1nnc[nH]1 | S | 166.9 |